Calculated conformers (isolated molecules, atoms numbered as in the SMILES, hydrogens last, ±0.4 kJ/mol)

CC(=O)[C@H]1C[C@H](Cl)CCC1=O

| conformer | shape | ΔE (kJ/mol) |
| --- | --- | --- |
| 1 | C1-C2-C4-C5 164° | 0.00 |
| 2 | C1-C2-C4-C5 160° | 2.49 |
| 3 | C1-C2-C4-C5 -51° | 8.56 |
| 4 | C1-C2-C4-C5 163° | 11.09 |
| 5 | C1-C2-C4-C5 154° | 12.93 |

CC(=O)[C@H]1C[C@@H](Cl)CCC1=O

| conformer | shape | ΔE (kJ/mol) |
| --- | --- | --- |
| 1 | C1-C2-C4-C5 164° | 0.00 |
| 2 | C1-C2-C4-C5 -51° | 3.70 |
| 3 | C1-C2-C4-C5 -143° | 4.81 |
| 4 | C1-C2-C4-C5 153° | 11.64 |
| 5 | C1-C2-C4-C5 161° | 12.77 |

CC(=O)[C@H]1C[C@@H](N(C)C)CCC1=O

| conformer | shape | ΔE (kJ/mol) |
| --- | --- | --- |
| 1 | C1-C2-C4-C5 162°; C5-C6-N7-C8 53° | 0.00 |
| 2 | C1-C2-C4-C5 164°; C5-C6-N7-C8 179° | 1.70 |
| 3 | C1-C2-C4-C5 -52°; C5-C6-N7-C8 -73° | 3.67 |
| 4 | C1-C2-C4-C5 -51°; C5-C6-N7-C8 72° | 4.19 |
| 5 | C1-C2-C4-C5 156°; C5-C6-N7-C8 60° | 8.08 |

CC(=O)[C@H]1C[C@H](O)CCC1=O

| conformer | shape | ΔE (kJ/mol) |
| --- | --- | --- |
| 1 | C1-C2-C4-C5 165°; C5-C6-O7-H19 173° | 0.00 |
| 2 | C1-C2-C4-C5 165°; C5-C6-O7-H19 66° | 2.30 |
| 3 | C1-C2-C4-C5 -176°; C5-C6-O7-H19 64° | 2.64 |
| 4 | C1-C2-C4-C5 156°; C5-C6-O7-H19 173° | 3.63 |
| 5 | C1-C2-C4-C5 -76°; C5-C6-O7-H19 61° | 6.91 |

CC(=O)[C@H]1C[C@@H](S)CCC1=O

| conformer | shape | ΔE (kJ/mol) |
| --- | --- | --- |
| 1 | C1-C2-C4-C5 164°; C5-C6-S7-H19 61° | 0.00 |
| 2 | C1-C2-C4-C5 165°; C5-C6-S7-H19 -179° | 1.75 |
| 3 | C1-C2-C4-C5 -148°; C5-C6-S7-H19 -43° | 4.49 |
| 4 | C1-C2-C4-C5 -52°; C5-C6-S7-H19 -59° | 4.80 |
| 5 | C1-C2-C4-C5 -52°; C5-C6-S7-H19 179° | 5.43 |

CC(=O)[C@H]1C[C@@H]([N+](=O)[O-])CCC1=O

| conformer | shape | ΔE (kJ/mol) |
| --- | --- | --- |
| 1 | C1-C2-C4-C5 163°; C5-C6-N7-O8 65° | 0.00 |
| 2 | C1-C2-C4-C5 -51°; C5-C6-N7-O8 -125° | 4.30 |
| 3 | C1-C2-C4-C5 -72°; C5-C6-N7-O8 -124° | 5.64 |
| 4 | C1-C2-C4-C5 159°; C5-C6-N7-O8 -92° | 7.91 |